## Calculated conformers (isolated molecules, atoms numbered as in the SMILES, hydrogens last, ±0.1 kcal/mol)

### C=C[C@@H]1CC[C@H](S)CC1

| conformer | shape | ΔE (kcal/mol) |
| --- | --- | --- |
| 1 | C1-C2-C3-C4 -119°; C5-C6-S7-H19 175°; C2 on C3 equatorial; S7 on C6 axial | 0.00 |
| 2 | C1-C2-C3-C4 -119°; C5-C6-S7-H19 -62°; C2 on C3 equatorial; S7 on C6 axial | 0.05 |
| 3 | C1-C2-C3-C4 4°; C5-C6-S7-H19 -64°; C2 on C3 equatorial; S7 on C6 axial | 0.34 |
| 4 | C1-C2-C3-C4 -116°; C5-C6-S7-H19 -62° | 5.24 |
| 5 | C1-C2-C3-C4 -122°; C5-C6-S7-H19 55° | 5.52 |

### C#C[C@@H]1CC[C@H](CC=C)CC1

| conformer | shape | ΔE (kcal/mol) |
| --- | --- | --- |
| 1 | C5-C6-C7-C8 64°; C6-C7-C8-C9 -120°; C2 on C3 axial; C7 on C6 equatorial | 0.00 |
| 2 | C5-C6-C7-C8 63°; C6-C7-C8-C9 112°; C2 on C3 axial; C7 on C6 equatorial | 0.48 |
| 3 | C5-C6-C7-C8 167°; C6-C7-C8-C9 -11°; C2 on C3 axial; C7 on C6 equatorial | 1.21 |
| 4 | C5-C6-C7-C8 170°; C6-C7-C8-C9 118° | 5.94 |
| 5 | C5-C6-C7-C8 59°; C6-C7-C8-C9 116° | 6.35 |

### C#C[C@@H]1CC[C@@H](CC=C)CC1

| conformer | shape | ΔE (kcal/mol) |
| --- | --- | --- |
| 1 | C5-C6-C7-C8 -173°; C6-C7-C8-C9 -119°; C2 on C3 equatorial; C7 on C6 equatorial | 0.00 |
| 2 | C5-C6-C7-C8 62°; C6-C7-C8-C9 115°; C2 on C3 equatorial; C7 on C6 equatorial | 0.83 |
| 3 | C5-C6-C7-C8 -71°; C6-C7-C8-C9 -11°; C2 on C3 equatorial; C7 on C6 equatorial | 1.20 |
| 4 | C5-C6-C7-C8 -67°; C6-C7-C8-C9 121° | 6.15 |

### OCCCOCCl

| conformer | shape | ΔE (kcal/mol) |
| --- | --- | --- |
| 1 | H8-O1-C2-C3 50°; O1-C2-C3-C4 -74°; C2-C3-C4-O5 63°; C3-C4-O5-C6 -179°; C4-O5-C6-Cl7 74°; hydrogen bond O1-H···O5 2.08 Å | 0.00 |
| 2 | H8-O1-C2-C3 47°; O1-C2-C3-C4 -75°; C2-C3-C4-O5 59°; C3-C4-O5-C6 -176°; C4-O5-C6-Cl7 -72°; hydrogen bond O1-H···O5 2.05 Å | 0.20 |
| 3 | H8-O1-C2-C3 -163°; O1-C2-C3-C4 68°; C2-C3-C4-O5 69°; C3-C4-O5-C6 -172°; C4-O5-C6-Cl7 75° | 0.76 |
| 4 | H8-O1-C2-C3 -70°; O1-C2-C3-C4 -60°; C2-C3-C4-O5 -65°; C3-C4-O5-C6 170°; C4-O5-C6-Cl7 72° | 0.86 |
| 5 | H8-O1-C2-C3 -179°; O1-C2-C3-C4 62°; C2-C3-C4-O5 178°; C3-C4-O5-C6 174°; C4-O5-C6-Cl7 72° | 1.16 |